## Acidities, computed (isolated molecules, 298.15 K, from a machine-learned potential, ±0.5 kcal/mol)

### CC(C)(C)C1CC1C=CCC(=O)O

ion formed	atom	deprotonation enthalpy (kcal/mol)
CC(C)(C)C1CC1C=CCC(=O)[O-]	O	343.7
CC(C)(C)C1CC1C=C[CH-]C(=O)O	C	354.5

### N#CC1CCC([N+](=O)[O-])CC1

ion formed	atom	deprotonation enthalpy (kcal/mol)
N#CC1CC[C-]([N+](=O)[O-])CC1	C	348.1
N#C[C-]1CCC([N+](=O)[O-])CC1	C	363.4